Reaction thermochemistry, calculated (gas phase, 298.15 K, ±3 kJ/mol)

| reaction | type | heat of reaction (kJ/mol) | ΔG (kJ/mol) |
| --- | --- | --- | --- |
| CC(S)CCC#N + chlorine (ClCl) = CC(S)(Cl)CCC#N + hydrogen chloride (Cl) | chlorination of a saturated carbon | -119.7 | -117.1 |
| CC(=O)OCSCO + water (O) = acetic acid (CC(=O)O) + OCSCO | hydrolysis of the C(=O)-O bond | 15.1 | 9.0 |
| N#Cc1cccc(C(=O)CC(F)(F)F)c1 + water (O) = N#Cc1cccc(C(O)(O)CC(F)(F)F)c1 | hydration of the carbonyl group | -24.2 | 25.9 |
| CC=C=Cc1ccc([N+](=O)[O-])cc1 + hydrogen ([H][H]) = CCC=Cc1ccc([N+](=O)[O-])cc1 | hydrogenation of the C=C bond | -161.9 | -124.9 |